Conformers, calculated (gas phase, atoms numbered as in the SMILES, hydrogens last, ±0.1 kcal/mol):

CO[C@@H]1[C@H](F)CCN1CNB(O)O:

conformer: shape | relative energy (kcal/mol)
1: C1-O2-C3-C4 -95°; C7-N8-C9-N10 172°; N8-C9-N10-B11 -51°; C9-N10-B11-O12 -169°; N10-B11-O12-H26 -176°; hydrogen bond O13-H···N8 2.02 Å | 0.00
2: C1-O2-C3-C4 -95°; C7-N8-C9-N10 171°; N8-C9-N10-B11 -52°; C9-N10-B11-O12 -168°; N10-B11-O12-H26 -176°; hydrogen bond O13-H···N8 2.01 Å | 0.00
3: C1-O2-C3-C4 -71°; C7-N8-C9-N10 -69°; N8-C9-N10-B11 109°; C9-N10-B11-O12 -178°; N10-B11-O12-H26 -1° | 6.13
4: C1-O2-C3-C4 178°; C7-N8-C9-N10 -166°; N8-C9-N10-B11 82°; C9-N10-B11-O12 7°; N10-B11-O12-H26 179° | 7.61

CO[C@@H]1[C@H](F)CNC[C@@H]1F:

1: C1-O2-C3-C4 -100°; O2 on C3 axial; F5 on C4 equatorial; F10 on C9 equatorial | 0.00
2: C1-O2-C3-C4 -60°; O2 on C3 equatorial; F5 on C4 axial; F10 on C9 axial | 0.69
3: C1-O2-C3-C4 66°; O2 on C3 equatorial; F5 on C4 axial; F10 on C9 axial | 1.60
4: C1-O2-C3-C4 -176°; O2 on C3 equatorial; F5 on C4 axial; F10 on C9 axial | 4.34
5: C1-O2-C3-C4 67°; O2 on C3 equatorial; F5 on C4 axial; F10 on C9 axial | 5.10